# Bond dissociation enthalpies (computed, gas phase, 298.15 K, ±2 kJ/mol)

## O=S(=O)(O)OC1CCCC1Cc1ccccc1

| bond | radicals formed | bond dissociation enthalpy (kJ/mol) |
| --- | --- | --- |
| C-C | O=S(=O)(O)OC1[CH]CCC1 + [CH2]c1ccccc1 (benzyl radical) | 334 |
| O-S | O=[S](=O)O + [O]C1CCCC1Cc1ccccc1 | 370 |
| C-H | O=S(=O)(O)OC1CCCC1[CH]c1ccccc1 + [H] (hydrogen atom) | 375 |
| C-O | [O]S(=O)(=O)O + [CH]1CCCC1Cc1ccccc1 | 396 |
| C-H | O=S(=O)(O)OC1CCC[C]1Cc1ccccc1 + [H] (hydrogen atom) | 396 |
| O-S | O=[S](=O)OC1CCCC1Cc1ccccc1 + [OH] (hydroxyl radical) | 399 |
| C-H | O=S(=O)(O)OC1CC[CH]C1Cc1ccccc1 + [H] (hydrogen atom) | 406 |
| C-H | O=S(=O)(O)OC1[CH]CCC1Cc1ccccc1 + [H] (hydrogen atom) | 406 |
| C-H | O=S(=O)(O)OC1C[CH]CC1Cc1ccccc1 + [H] (hydrogen atom) | 406 |
| C-H | O=S(=O)(O)O[C]1CCCC1Cc1ccccc1 + [H] (hydrogen atom) | 417 |
| C-C | [CH2]C1CCCC1OS(=O)(=O)O + [c]1ccccc1 (phenyl radical) | 447 |
| O-H | [O]S(=O)(=O)OC1CCCC1Cc1ccccc1 + [H] (hydrogen atom) | 466 |
| C-H | O=S(=O)(O)OC1CCCC1Cc1[c]cccc1 + [H] (hydrogen atom) | 469 |
| C-H | O=S(=O)(O)OC1CCCC1Cc1c[c]ccc1 + [H] (hydrogen atom) | 472 |
| C-H | O=S(=O)(O)OC1CCCC1Cc1cc[c]cc1 + [H] (hydrogen atom) | 474 |

## O=S(=O)(O)OC1CCCC1c1ccccc1

| bond | radicals formed | bond dissociation enthalpy (kJ/mol) |
| --- | --- | --- |
| C-H | O=S(=O)(O)OC1CCC[C]1c1ccccc1 + [H] (hydrogen atom) | 363 |
| O-S | O=[S](=O)O + [O]C1CCCC1c1ccccc1 | 364 |
| C-O | [O]S(=O)(=O)O + [CH]1CCCC1c1ccccc1 | 385 |
| O-S | O=[S](=O)OC1CCCC1c1ccccc1 + [OH] (hydroxyl radical) | 393 |
| C-H | O=S(=O)(O)OC1CC[CH]C1c1ccccc1 + [H] (hydrogen atom) | 404 |
| C-H | O=S(=O)(O)OC1C[CH]CC1c1ccccc1 + [H] (hydrogen atom) | 406 |
| C-H | O=S(=O)(O)OC1[CH]CCC1c1ccccc1 + [H] (hydrogen atom) | 407 |
| C-H | O=S(=O)(O)O[C]1CCCC1c1ccccc1 + [H] (hydrogen atom) | 410 |
| C-C | O=S(=O)(O)OC1[CH]CCC1 + [c]1ccccc1 (phenyl radical) | 431 |
| O-H | [O]S(=O)(=O)OC1CCCC1c1ccccc1 + [H] (hydrogen atom) | 465 |
| C-H | O=S(=O)(O)OC1CCCC1c1[c]cccc1 + [H] (hydrogen atom) | 472 |
| C-H | O=S(=O)(O)OC1CCCC1c1c[c]ccc1 + [H] (hydrogen atom) | 473 |
| C-H | O=S(=O)(O)OC1CCCC1c1cc[c]cc1 + [H] (hydrogen atom) | 474 |

## O=[N+]([O-])C1CCCC1C(F)(F)F

| bond | radicals formed | bond dissociation enthalpy (kJ/mol) |
| --- | --- | --- |
| C-N | O=[N+][O-] + FC(F)(F)C1[CH]CCC1 | 247 |
| C-H | O=[N+]([O-])[C]1CCCC1C(F)(F)F + [H] (hydrogen atom) | 400 |
| C-C | O=[N+]([O-])C1[CH]CCC1 + F[C](F)F | 404 |
| C-H | O=[N+]([O-])C1[CH]CCC1C(F)(F)F + [H] (hydrogen atom) | 411 |
| C-H | O=[N+]([O-])C1C[CH]CC1C(F)(F)F + [H] (hydrogen atom) | 412 |
| C-H | O=[N+]([O-])C1CC[CH]C1C(F)(F)F + [H] (hydrogen atom) | 412 |
| C-H | O=[N+]([O-])C1CCC[C]1C(F)(F)F + [H] (hydrogen atom) | 414 |
| C-F | O=[N+]([O-])C1CCCC1[C](F)F + [F] (fluorine atom) | 534 |

## O=[N+]([O-])C1CCCC1S

| bond | radicals formed | bond dissociation enthalpy (kJ/mol) |
| --- | --- | --- |
| C-N | O=[N+][O-] + SC1[CH]CCC1 | 247 |
| C-S | O=[N+]([O-])C1[CH]CCC1 + [SH] (sulfanyl radical) | 297 |
| S-H | O=[N+]([O-])C1CCCC1[S] + [H] (hydrogen atom) | 368 |
| C-H | O=[N+]([O-])C1CCC[C]1S + [H] (hydrogen atom) | 372 |
| C-H | O=[N+]([O-])[C]1CCCC1S + [H] (hydrogen atom) | 378 |
| C-H | O=[N+]([O-])C1CC[CH]C1S + [H] (hydrogen atom) | 407 |
| C-H | O=[N+]([O-])C1C[CH]CC1S + [H] (hydrogen atom) | 408 |
| C-H | O=[N+]([O-])C1[CH]CCC1S + [H] (hydrogen atom) | 409 |

## O=[N+]([O-])C1CCCC1[N+](=O)[O-]

| bond | radicals formed | bond dissociation enthalpy (kJ/mol) |
| --- | --- | --- |
| C-N | O=[N+][O-] + O=[N+]([O-])C1[CH]CCC1 | 237 |
| C-H | O=[N+]([O-])[C]1CCCC1[N+](=O)[O-] + [H] (hydrogen atom) | 391 |
| C-H | O=[N+]([O-])C1C[CH]CC1[N+](=O)[O-] + [H] (hydrogen atom) | 411 |
| C-H | O=[N+]([O-])C1[CH]CCC1[N+](=O)[O-] + [H] (hydrogen atom) | 411 |

## O=[N+]([O-])C1CCCC1c1ccccc1

| bond | radicals formed | bond dissociation enthalpy (kJ/mol) |
| --- | --- | --- |
| C-N | O=[N+][O-] + [CH]1CCCC1c1ccccc1 | 252 |
| C-H | O=[N+]([O-])C1CCC[C]1c1ccccc1 + [H] (hydrogen atom) | 355 |
| C-H | O=[N+]([O-])[C]1CCCC1c1ccccc1 + [H] (hydrogen atom) | 392 |
| C-H | O=[N+]([O-])C1CC[CH]C1c1ccccc1 + [H] (hydrogen atom) | 405 |
| C-H | O=[N+]([O-])C1C[CH]CC1c1ccccc1 + [H] (hydrogen atom) | 406 |
| C-H | O=[N+]([O-])C1[CH]CCC1c1ccccc1 + [H] (hydrogen atom) | 408 |
| C-C | O=[N+]([O-])C1[CH]CCC1 + [c]1ccccc1 (phenyl radical) | 416 |
| C-H | O=[N+]([O-])C1CCCC1c1[c]cccc1 + [H] (hydrogen atom) | 469 |
| C-H | O=[N+]([O-])C1CCCC1c1c[c]ccc1 + [H] (hydrogen atom) | 472 |
| C-H | O=[N+]([O-])C1CCCC1c1cc[c]cc1 + [H] (hydrogen atom) | 473 |